Conformers of COCCS(C)(=O)=O (calculated, isolated molecules, atoms numbered as in the SMILES, hydrogens last, machine-learned potential, ±0.1 kcal/mol)

{"conformer": "1", "shape": "C1-O2-C3-C4 178°; O2-C3-C4-S5 -71°; C3-C4-S5-C6 77°", "energy_above_the_lowest_kcal_per_mol": 0.00}
{"conformer": "2", "shape": "C1-O2-C3-C4 79°; O2-C3-C4-S5 73°; C3-C4-S5-C6 -70°", "energy_above_the_lowest_kcal_per_mol": 1.85}
{"conformer": "3", "shape": "C1-O2-C3-C4 180°; O2-C3-C4-S5 180°; C3-C4-S5-C6 -180°", "energy_above_the_lowest_kcal_per_mol": 2.01}
{"conformer": "4", "shape": "C1-O2-C3-C4 176°; O2-C3-C4-S5 178°; C3-C4-S5-C6 -74°", "energy_above_the_lowest_kcal_per_mol": 2.31}
{"conformer": "5", "shape": "C1-O2-C3-C4 -82°; O2-C3-C4-S5 178°; C3-C4-S5-C6 176°", "energy_above_the_lowest_kcal_per_mol": 3.33}